## Calculated enthalpies of isomers of C14H25N2O4P (gas phase, 298.15 K, machine-learned potential, ±1.3 kJ/mol)

isomer	enthalpy above the lowest of these (kJ/mol)
COC(=O)C[P@@](C)[C@@H]([C@@H]1CC[C@H]2[C@H](C)N(C)[C@H]2C1)[N+](=O)[O-]	0
COC(=O)C[P@@](C)[C@@H]([C@H]1CC[C@H]2[C@@H](C)N(C)[C@H]2C1)[N+](=O)[O-]	1
COC(=O)C[P@@](C)[C@@H]([C@@H]1CC[C@@H]2[C@@H](C)N(C)[C@@H]2C1)[N+](=O)[O-]	9
COC(=O)C[P@@](C)[C@H]([C@@H]1CC[C@H]2[C@@H](C)N(C)[C@@H]2C1)[N+](=O)[O-]	36